**Geometry and vibrations of CS/C=C/C=C\C=C/c1ccco1, C11H12OS (calculated, gas phase, Å, at the energy minimum)**

25
C11H12OS
H -0.285 3.338 1.963
H -1.846 -5.781 -2.217
C 0.609 1.998 0.595
H 1.377 0.012 -1.094
H 1.381 -1.990 -2.266
H -1.270 -0.870 0.258
C 1.509 5.261 2.677
C -0.404 0.975 0.713
O -1.497 -2.865 -0.781
S 1.666 4.465 1.069
C 0.546 -0.653 -0.899
C -0.363 -4.088 -2.263
H 1.450 1.838 -0.069
C -2.176 -4.025 -0.983
H 1.876 4.614 3.469
H 2.114 6.164 2.642
H 0.474 5.537 2.865
H -1.212 1.193 1.403
H 0.398 -4.391 -2.960
H -3.086 -4.138 -0.423
C -1.530 -4.811 -1.878
C 0.555 -1.817 -1.588
C -0.442 -0.209 0.056
C -0.384 -2.909 -1.571
C 0.539 3.154 1.281

Vibrational wavenumbers, cm⁻¹: 23, 31, 55, 59, 114, 136, 140, 164, 193, 219, 257, 325, 388, 396, 505, 532, 604, 666, 676, 738, 745, 760, 765, 798, 826, 842, 868, 880, 901, 941, 947, 975, 981, 994, 1009, 1015, 1037, 1106, 1145, 1185, 1220, 1241, 1252, 1285, 1316, 1324, 1359, 1402, 1430, 1456, 1477, 1491, 1524, 1576, 1615, 1650, 1666, 3049, 3139, 3143, 3152, 3153, 3165, 3176, 3189, 3223, 3258, 3269, 3292
Zero-point energy: 5.420 eV
Entropy at 298.15 K (vibrations below 60 cm^-1 counted as 60): 493.7 J/(mol K)
Rotational constants (GHz): 3.640, 0.178, 0.171